Computed isomers (gas phase, 298.15 K)

C3H6O3 (±0.7 kJ/mol)

isomer: ΔH relative to the lowest isomer listed (kJ/mol)
O/C=C\COO: 0.0
O/C=C/COO: 6.8

C9H10F3N (±2 kJ/mol)

Nc1cccc(CCC(F)(F)F)c1: 0.0
FC(F)(F)CCCc1ccncc1: 29.7
NC[C@@H](c1ccccc1)C(F)(F)F: 32.7
NCCc1ccc(C(F)(F)F)cc1: 36.3
NCCc1cccc(C(F)(F)F)c1: 36.5
CCNc1cccc(C(F)(F)F)c1: 39.2
FC(F)(F)CNCc1ccccc1: 58.9
C=C[C@@H](N/C=C\C#CC)C(F)(F)F: 295.5